**Reaction enthalpies from bond strengths (computed, isolated molecules, 298.15 K, bond dissociation enthalpies in kJ/mol, ±2 kJ/mol)**

CC(=O)OC1CCN(C(F)(F)F)CC1 + water (O) -> OC(F)(F)F + CC(=O)OC1CCNCC1: ΔH 23 kJ/mol
  broken: C-N in CC(=O)OC1CCN(C(F)(F)F)CC1 407, O-H in water (O) 496
  formed: C-O in OC(F)(F)F 480, N-H in CC(=O)OC1CCNCC1 400

C#CCC(=NO)c1cccs1 + hydrogen fluoride (F) -> 2-fluorothiophene (Fc1cccs1) + C#CCC=NO: ΔH 100 kJ/mol
  broken: C-C in C#CCC(=NO)c1cccs1 494, F-H in hydrogen fluoride (F) 570
  formed: C-F in 2-fluorothiophene (Fc1cccs1) 519, C-H in C#CCC=NO 445